Electron affinities of radicals, computed (gas phase, 298.15 K, machine-learned potential, ±0.5 kcal/mol)

| radical | anion | electron affinity (kcal/mol) |
| --- | --- | --- |
| [CH2]C(=O)CC1OC1OC(C)=O | [CH2-]C(=O)CC1OC1OC(C)=O | 53.5 |
| [CH2]C(=O)OC1OC1CC(C)=O | [CH2-]C(=O)OC1OC1CC(C)=O | 54.2 |
| [CH2]C(=O)C1CCN(CN)C(=O)C1 | [CH2-]C(=O)C1CCN(CN)C(=O)C1 | 52.2 |
| CC(=O)[C]1CCN(CN)C(=O)C1 | CC(=O)[C-]1CCN(CN)C(=O)C1 | 45.3 |
| CC(=O)C1CCN(C[NH])C(=O)C1 | CC(=O)C1CCN(C[NH-])C(=O)C1 | 37.1 |
| CC(=O)C1[CH]C(=O)N(CN)CC1 | CC(=O)C1[CH-]C(=O)N(CN)CC1 | 43.9 |